Reaction enthalpies from bond strengths (calculated, gas phase, 298.15 K, bond dissociation enthalpies in kJ/mol, ±2 kJ/mol)

COC(=O)CC(F)(F)F + S (hydrogen sulfide) -> FC(F)(F)CS + COC=O (methyl formate)
Broken: C-C in COC(=O)CC(F)(F)F 387.6, S-H in S (hydrogen sulfide) 380.5
Formed: C-S in FC(F)(F)CS 315.7, C-H in COC=O (methyl formate) 415.9
ΔH = 768.1 - 731.6 = 36.5 kJ/mol